Acidities, calculated (gas phase, 298.15 K, ±0.5 kcal/mol)

**Sc1ncc2ccccc2n1**

ion formed: atom; deprotonation enthalpy (kcal/mol)
[S-]c1ncc2ccccc2n1: S; 337.3

**Sc1nn[nH]n1**

Sc1nn[n-]n1: N; 326.3
[S-]c1nn[nH]n1: S; 333.2